Relaxed molecules: calculated positions (bohr); atoms in the order of the SMILES, hydrogens last

atom x y z
C1 -3.055 0.706 0.085
C2 -0.349 0.623 -0.744
C3 1.220 -1.202 0.045
N4 0.526 -3.141 1.760
C5 2.137 -5.345 1.499
C6 0.458 -2.278 4.372
C7 0.633 2.630 -2.433
C8 -0.382 5.291 -2.303
C9 -0.919 3.686 -4.576
H10 -3.345 2.093 1.585
H11 -4.303 1.224 -1.470
H12 -3.621 -1.138 0.798
H13 3.169 -1.224 -0.624
H14 4.119 -4.935 1.977
H15 1.467 -6.834 2.751
H16 2.060 -6.036 -0.435
H17 2.338 -1.725 5.065
H18 -0.795 -0.661 4.543
H19 -0.258 -3.791 5.570
H20 2.636 2.482 -2.816
H21 0.948 6.826 -2.490
H22 -1.928 5.642 -1.019
H23 0.062 4.112 -6.312
H24 -2.821 2.991 -4.820

Bonds of each atom but hydrogen, with their lengths:
C1: C2 2.831, H10 2.063, H11 2.060, H12 2.056
C2: C1 2.831, C3 2.533, C7 2.801
C3: C2 2.533, N4 2.680, H13 2.061
N4: C3 2.680, C5 2.742, C6 2.752
C5: N4 2.742, H14 2.080, H15 2.058, H16 2.055
C6: N4 2.752, H17 2.079, H18 2.053, H19 2.058
C7: C2 2.801, C8 2.851, C9 2.849, H20 2.045
C8: C7 2.851, C9 2.834, H21 2.040, H22 2.040
C9: C7 2.849, C8 2.834, H23 2.039, H24 2.040

Double bond: C2=C3

SMILES: C/C(=C\N(C)C)C1CC1

---

atom x y z
C1 0.892 -8.143 2.135
C2 0.306 -5.694 0.842
O3 -1.696 -5.087 -0.026
O4 2.418 -4.220 0.776
C5 2.295 -1.866 -0.386
C6 4.212 -1.302 -2.082
C7 4.282 1.071 -3.203
C8 2.437 2.854 -2.638
C9 0.522 2.263 -0.928
P10 -1.852 4.641 -0.329
C11 -1.980 4.946 3.058
C12 -4.790 3.162 -1.196
O13 -1.328 7.030 -1.670
C14 0.451 -0.111 0.219
H15 1.673 -7.775 4.001
H16 2.315 -9.161 1.053
H17 -0.817 -9.262 2.280
H18 5.626 -2.717 -2.492
H19 5.776 1.524 -4.519
H20 2.450 4.710 -3.494
H21 -0.182 5.694 3.716
H22 -3.476 6.274 3.543
H23 -2.345 3.140 3.976
H24 -5.067 1.382 -0.202
H25 -4.765 2.806 -3.221
H26 -6.336 4.449 -0.760
H27 -1.021 -0.608 1.542

Bonds of each atom but hydrogen, with their lengths:
C1: C2 2.831, H15 2.056, H16 2.057, H17 2.048
C2: C1 2.831, O3 2.265, O4 2.576
O3: C2 2.265
O4: C2 2.576, C5 2.628
C5: O4 2.628, C6 2.621, C14 2.617
C6: C5 2.621, C7 2.625, H18 2.042
C7: C6 2.625, C8 2.627, H19 2.042
C8: C7 2.627, C9 2.635, H20 2.044
C9: C8 2.635, P10 3.413, C14 2.638
P10: C9 3.413, C11 3.403, C12 3.402, O13 2.789
C11: P10 3.403, H21 2.056, H22 2.058, H23 2.059
C12: P10 3.402, H24 2.057, H25 2.056, H26 2.058
O13: P10 2.789
C14: C5 2.617, C9 2.638, H27 2.041

Double bonds: C2=O3, P10=O13
Aromatic bonds: C5:C6, C5:C14, C6:C7, C7:C8, C8:C9, C9:C14

SMILES: CC(=O)Oc1cccc(P(C)(C)=O)c1

---

atom x y z
C1 0.655 3.472 -2.741
C2 -1.222 1.646 -1.550
C3 -0.283 0.594 0.946
C4 -1.842 -1.496 2.154
C5 0.057 -3.160 1.959
O6 0.471 -5.603 2.562
C7 1.904 -1.394 0.745
H8 1.002 5.080 -1.500
H9 -0.033 4.197 -4.539
H10 2.463 2.546 -3.086
H11 -3.029 2.600 -1.247
H12 -1.597 0.067 -2.830
H13 0.191 2.138 2.233
H14 -3.749 -1.567 2.878
H15 -1.020 -6.270 3.357
H16 3.592 -0.978 1.849
H17 2.437 -1.868 -1.188

Bonds of each atom but hydrogen, with their lengths:
C1: C2 2.877, H8 2.061, H9 2.057, H10 2.060
C2: C1 2.877, C3 2.867, H11 2.066, H12 2.067
C3: C2 2.867, C4 2.874, C7 2.962, H13 2.065
C4: C3 2.874, C5 2.532, H14 2.041
C5: C4 2.532, O6 2.550, C7 2.829
O6: C5 2.550, H15 1.817
C7: C3 2.962, C5 2.829, H16 2.059, H17 2.060

Double bond: C4=C5

SMILES: CC[C@H]1C=C(O)C1

---

atom x y z
C1 1.908 -2.673 0.162
C2 -0.182 -1.607 -1.512
C3 0.848 -0.804 -4.074
C4 -1.620 0.576 -0.245
C5 -2.964 -0.355 2.115
O6 -4.638 -1.864 2.231
O7 -1.954 0.741 4.203
C8 0.135 2.324 3.538
C9 -0.022 2.758 0.704
F10 -1.285 5.019 0.254
H11 2.743 -4.332 -0.723
H12 1.197 -3.242 2.012
H13 3.423 -1.300 0.440
H14 -1.588 -3.089 -1.802
H15 -0.660 -0.141 -5.312
H16 1.788 -2.386 -4.998
H17 2.231 0.715 -3.888
H18 -3.038 1.292 -1.555
H19 1.880 1.365 4.061
H20 -0.032 4.090 4.571
H21 1.827 2.914 -0.179

Bonds of each atom but hydrogen, with their lengths:
C1: C2 2.882, H11 2.057, H12 2.062, H13 2.063
C2: C1 2.882, C3 2.876, C4 2.905, H14 2.063
C3: C2 2.876, H15 2.061, H16 2.059, H17 2.063
C4: C2 2.905, C5 2.871, C9 2.866, H18 2.059
C5: C4 2.871, O6 2.257, O7 2.565
O6: C5 2.257
O7: C5 2.565, C8 2.704
C8: O7 2.704, C9 2.871, H19 2.059, H20 2.053
C9: C4 2.866, C8 2.871, F10 2.629, H21 2.055
F10: C9 2.629

Double bond: C5=O6

SMILES: CC(C)[C@H]1C(=O)OC[C@@H]1F

---

atom x y z
C1 -3.066 2.641 -1.255
N2 -2.572 0.241 -0.047
C3 -4.756 -1.048 0.981
C4 -0.219 -0.578 0.605
O5 0.096 -2.479 1.886
C6 2.013 0.954 -0.347
C7 4.510 -0.221 0.430
N8 4.867 -2.629 -0.867
H9 -4.710 2.445 -2.479
H10 -3.471 4.122 0.129
H11 -1.481 3.230 -2.410
H12 -4.175 -2.887 1.671
H13 -6.178 -1.267 -0.492
H14 -5.582 0.024 2.541
H15 1.871 2.878 0.388
H16 1.943 1.070 -2.405
H17 6.025 1.051 -0.147
H18 4.566 -0.378 2.490
H19 6.645 -3.268 -0.583
H20 3.677 -3.908 -0.089

Bonds of each atom but hydrogen, with their lengths:
C1: N2 2.732, H9 2.059, H10 2.067, H11 2.048
N2: C1 2.732, C3 2.736, C4 2.575
C3: N2 2.736, H12 2.048, H13 2.059, H14 2.065
C4: N2 2.575, O5 2.314, C6 2.870
O5: C4 2.314
C6: C4 2.870, C7 2.867, H15 2.065, H16 2.062
C7: C6 2.867, N8 2.758, H17 2.061, H18 2.067
N8: C7 2.758, H19 1.911, H20 1.912

Double bond: C4=O5

SMILES: CN(C)C(=O)CCN

---

atom x y z
C1 -2.140 -4.233 -4.068
C2 -2.206 -1.501 -3.249
O3 -3.845 -0.043 -3.957
N4 -0.280 -0.755 -1.732
C5 -0.100 1.833 -0.833
C6 -1.855 2.312 1.413
C7 -0.514 1.001 3.623
C8 2.345 1.164 3.003
S9 3.651 -2.017 3.235
C10 2.497 2.294 0.323
H11 -4.056 -4.968 -4.071
H12 -1.421 -4.322 -5.994
H13 -0.946 -5.397 -2.863
H14 0.958 -2.040 -1.076
H15 -0.521 3.079 -2.413
H16 -1.973 4.343 1.740
H17 -3.754 1.607 1.069
H18 -0.941 1.863 5.441
H19 -1.103 -0.970 3.734
H20 3.342 2.337 4.363
H21 6.039 -1.435 2.638
H22 4.036 1.513 -0.796
H23 2.787 4.331 0.473

Bonds of each atom but hydrogen, with their lengths:
C1: C2 2.853, H11 2.052, H12 2.058, H13 2.057
C2: C1 2.853, O3 2.305, N4 2.563
O3: C2 2.305
N4: C2 2.563, C5 2.746, H14 1.901
C5: N4 2.746, C6 2.890, C10 2.880, H15 2.056
C6: C5 2.890, C7 2.898, H16 2.061, H17 2.055
C7: C6 2.898, C8 2.930, H18 2.057, H19 2.060
C8: C7 2.930, S9 3.446, C10 2.912, H20 2.054
S9: C8 3.446, H21 2.529
C10: C5 2.880, C8 2.912, H22 2.057, H23 2.063

Double bond: C2=O3

SMILES: CC(=O)N[C@H]1CC[C@@H](S)C1